Reaction enthalpies from bond strengths, calculated (isolated molecules, 298.15 K, bond dissociation enthalpies in kJ/mol, ±3 kJ/mol):

O=C(CC(F)(F)F)c1cccc(Cl)c1 + water (O) → Oc1cccc(Cl)c1 + O=CCC(F)(F)F
Broken: C-C in O=C(CC(F)(F)F)c1cccc(Cl)c1 408.1, O-H in water (O) 496.4
Formed: C-O in Oc1cccc(Cl)c1 466.3, C-H in O=CCC(F)(F)F 376.5
ΔH = 904.5 - 842.8 = 61.7 kJ/mol